Calculated conformers (gas phase, atoms numbered as in the SMILES, hydrogens last, machine-learned potential, ±0.1 kcal/mol)

CC(=O)CCN(C=O)Cc1ccc(N)cc1

conformer: shape | ΔE (kcal/mol)
1: C1-C2-C4-C5 -156°; C2-C4-C5-N6 62°; C4-C5-N6-C7 -115°; C5-N6-C7-O8 179°; C5-N6-C9-C10 -87° | 0.00
2: C1-C2-C4-C5 -169°; C2-C4-C5-N6 69°; C4-C5-N6-C7 75°; C5-N6-C7-O8 -3°; C5-N6-C9-C10 -60° | 0.77
3: C1-C2-C4-C5 -156°; C2-C4-C5-N6 83°; C4-C5-N6-C7 110°; C5-N6-C7-O8 -178°; C5-N6-C9-C10 87° | 0.86
4: C1-C2-C4-C5 -66°; C2-C4-C5-N6 -50°; C4-C5-N6-C7 118°; C5-N6-C7-O8 -1°; C5-N6-C9-C10 -57° | 1.36
5: C1-C2-C4-C5 -169°; C2-C4-C5-N6 -176°; C4-C5-N6-C7 -76°; C5-N6-C7-O8 -1°; C5-N6-C9-C10 -61° | 1.80

CC(=O)CN(C=O)CB(O)O

1: C1-C2-C4-N5 139°; C2-C4-N5-C6 -62°; C4-N5-C6-O7 3°; C4-N5-C8-B9 -66°; N5-C8-B9-O10 -9°; hydrogen bond O10-H···O3 1.79 Å | 0.00
2: C1-C2-C4-N5 -169°; C2-C4-N5-C6 -97°; C4-N5-C6-O7 175°; C4-N5-C8-B9 125°; N5-C8-B9-O10 -129°; hydrogen bond O11-H···O7 1.80 Å | 2.85
3: C1-C2-C4-N5 -169°; C2-C4-N5-C6 77°; C4-N5-C6-O7 11°; C4-N5-C8-B9 -72°; N5-C8-B9-O10 -21° | 7.19
4: C1-C2-C4-N5 78°; C2-C4-N5-C6 -99°; C4-N5-C6-O7 1°; C4-N5-C8-B9 -73°; N5-C8-B9-O10 -35° | 8.72

CC(=O)CN(C=O)CC#N

1: C1-C2-C4-N5 -173°; C2-C4-N5-C6 95°; C4-N5-C6-O7 4°; C4-N5-C8-C9 -65° | 0.00
2: C1-C2-C4-N5 -172°; C2-C4-N5-C6 -108°; C4-N5-C6-O7 177°; C4-N5-C8-C9 55° | 0.22
3: C1-C2-C4-N5 -175°; C2-C4-N5-C6 -109°; C4-N5-C6-O7 178°; C4-N5-C8-C9 56° | 0.24

CC(=O)CN(C=O)CN(C)C

1: C1-C2-C4-N5 -170°; C2-C4-N5-C6 90°; C4-N5-C6-O7 4°; C4-N5-C8-N9 -67°; N5-C8-N9-C10 168° | 0.00
2: C1-C2-C4-N5 153°; C2-C4-N5-C6 -63°; C4-N5-C6-O7 -2°; C4-N5-C8-N9 -63°; N5-C8-N9-C10 167° | 0.92
3: C1-C2-C4-N5 44°; C2-C4-N5-C6 -101°; C4-N5-C6-O7 3°; C4-N5-C8-N9 -75°; N5-C8-N9-C10 157° | 1.07
4: C1-C2-C4-N5 141°; C2-C4-N5-C6 82°; C4-N5-C6-O7 -171°; C4-N5-C8-N9 56°; N5-C8-N9-C10 77° | 1.38
5: C1-C2-C4-N5 39°; C2-C4-N5-C6 -90°; C4-N5-C6-O7 7°; C4-N5-C8-N9 -90°; N5-C8-N9-C10 -63° | 2.35